**Calculated reaction enthalpies from bond strengths (gas phase, 298.15 K, bond dissociation enthalpies in kJ/mol, from a machine-learned potential, ±2 kJ/mol)**

CC(CCS)C1CC1 + N -> CN + SCCCC1CC1; broken C-C in CC(CCS)C1CC1 363.3, N-H in N 448.6; formed C-N in CN 352.4, C-H in SCCCC1CC1 405.4; ΔH 811.9 - 757.8 = 54.1 kJ/mol